A distorted molecule, calculated forces (kcal/mol/Å, ±0.2) and positions (Å). Atoms in the order of the SMILES, hydrogens last

CP(C)C/C(=N\O)c1ccccc1:

Energy above the relaxed shape: 23.2 kcal/mol

C1: force (-0.3, 1.7, -0.4); at (1.162, -1.372, 1.491)
P2: force (0.1, -2.1, -5.2); at (1.297, -2.282, -0.101)
C3: force (0.2, 0.3, 0.2); at (-0.379, -3.023, -0.148)
C4: force (5.2, -38.7, -75.7); at (1.134, -0.899, -1.342)
C5: force (3.2, -3.9, -5.9); at (-0.110, -0.079, -1.249)
N6: force (-1.9, -2.2, -2.3); at (-1.176, -0.315, -1.927)
O7: force (-1.8, 0.8, 0.9); at (-1.024, -1.428, -2.771)
C8: force (1.4, 0.2, -0.2); at (-0.205, 1.070, -0.316)
C9: force (-0.2, -0.8, -0.2); at (-1.434, 1.400, 0.266)
C10: force (-0.4, -0.5, -0.3); at (-1.534, 2.475, 1.137)
C11: force (0.9, 0.4, 0.0); at (-0.412, 3.238, 1.443)
C12: force (-0.5, 0.2, 0.2); at (0.812, 2.918, 0.869)
C13: force (-0.2, 0.0, 0.2); at (0.916, 1.839, -0.002)
H14: force (-0.2, -0.1, 0.0); at (2.006, -0.692, 1.605)
H15: force (-0.1, -0.3, -0.3); at (1.213, -2.106, 2.296)
H16: force (-0.1, 0.1, 0.3); at (0.237, -0.804, 1.587)
H17: force (0.1, -0.3, -0.1); at (-1.168, -2.278, -0.030)
H18: force (0.1, 0.0, 0.1); at (-0.449, -3.746, 0.665)
H19: force (0.0, 0.1, 0.0); at (-0.525, -3.546, -1.090)
H20: force (-5.7, 45.9, 94.3); at (1.219, -1.500, -2.620)
H21: force (0.9, -1.6, -5.2); at (2.019, -0.280, -1.206)
H22: force (-1.5, 0.5, -0.4); at (-1.860, -1.434, -3.240)
H23: force (0.3, 0.3, 0.1); at (-2.301, 0.800, 0.029)
H24: force (-0.2, 0.1, 0.1); at (-2.489, 2.714, 1.583)
H25: force (0.1, -0.1, 0.0); at (-0.491, 4.073, 2.124)
H26: force (0.1, 0.0, 0.0); at (1.688, 3.509, 1.096)
H27: force (0.3, 0.1, -0.1); at (1.874, 1.611, -0.445)